Isomers, computed (isolated molecules, 298.15 K):

C8H9BN8O7 (±1.4 kJ/mol)

isomer,enthalpy above the lowest of these (kJ/mol)
NC(=O)n1nc(C=O)c(OCc2nn[nH]n2)c1/C(=N/O)OB(O)O,0
NC(=O)n1nc(C=O)c(OCc2nn[nH]n2)c1/C(=N\O)OB(O)O,10

C9H12F4N2O2S (±1.2 kJ/mol)

isomer,enthalpy above the lowest of these (kJ/mol)
C#C[C@H]1[C@H](NN)[C@@H](S)[C@@]1(F)COCOC(F)(F)F,0
C#C[C@H]1[C@@H](NN)[C@H](S)[C@]1(F)COCOC(F)(F)F,5
C#C[C@H]1[C@H](NN)[C@@H](S)[C@]1(F)COCOC(F)(F)F,10
C#C[C@H]1[C@@H](NN)[C@@H](S)[C@@]1(F)COCOC(F)(F)F,11

C14H9ClN2O (±3 kJ/mol)

isomer,enthalpy above the lowest of these (kJ/mol)
Clc1ccc(-c2nccc(-c3ccco3)n2)cc1,0
Clc1ccc(-c2ccnc(-c3ccco3)n2)cc1,13
Clc1ccc(-c2cc(-c3ccncc3)no2)cc1,92
Clc1ccc(-c2cc(-c3ccncc3)on2)cc1,92

C5H9BF2O2 (±0.8 kJ/mol)

isomer,enthalpy above the lowest of these (kJ/mol)
OB(O)[C@@H]1C[C@@H](C(F)F)C1,0
OB(O)[C@@H]1C[C@H](C(F)F)C1,8

C11H14O2 (±2 kJ/mol)

isomer,enthalpy above the lowest of these (kJ/mol)
OCCO/C=C\Cc1ccccc1,0
c1ccc(OCOCC2CC2)cc1,47

C12H17N3O3 (±3 kJ/mol)

isomer,enthalpy above the lowest of these (kJ/mol)
CN[C@H]1C[C@@H](C(=O)O)c2ncncc2[C@H]1CCO,0
O=C(Cc1cnc(O)cn1)N[C@H]1CCCCCO1,10
CC(=O)N[C@H](C(=O)[C@H]1CCCO1)c1[nH]ccc1N,28
O=C(Nc1cnon1)[C@H]1CCC[C@@H]1OCC1CC1,320

C8H16O4S (±2 kJ/mol)

isomer,enthalpy above the lowest of these (kJ/mol)
CC(C)(C)[C@H](CS(C)(=O)=O)C(=O)O,0
CC(=O)O[C@H](CS(C)(=O)=O)C(C)C,22
CC(=O)OCCCCCS(C)(=O)=O,38
CS(=O)(=O)C[C@H](O)[C@H](O)C1CCC1,154

C20H35NO2S (±1.4 kJ/mol)

isomer,enthalpy above the lowest of these (kJ/mol)
CO[C@H]1CC[C@H](CC[C@]2(N)SCC[C@H]3CCO[C@H]32)C[C@@H]2CCC[C@@H]21,0
CO[C@H]1CC[C@H](CC[C@]2(N)SCC[C@@H]3CCO[C@H]32)C[C@@H]2CCC[C@@H]21,0
CO[C@H]1CC[C@H](CC[C@]2(N)SCC[C@H]3CCO[C@@H]32)C[C@@H]2CCC[C@H]21,16
CO[C@H]1CC[C@H](CC[C@@]2(N)SCC[C@@H]3CCO[C@H]32)C[C@H]2CCC[C@H]21,16